## Calculated bond dissociation enthalpies of CC(C)CN (isolated molecules, 298.15 K, from a machine-learned potential, ±1.7 kJ/mol)

bond: radicals formed; bond dissociation enthalpy (kJ/mol)
C-H: [CH2]C(C)CN + [H]; 425
N-H: CC(C)C[NH] + [H]; 415
C-H: C[C](C)CN + [H]; 406
C-H: CC(C)[CH]N + [H]; 386
C-C: [CH3] + C[CH]CN; 371
C-N: [CH2]C(C)C + [NH2]; 358
C-C: C[CH]C + [CH2]N; 337